Conformers (computed, gas phase, atoms numbered as in the SMILES, hydrogens last, ±0.4 kJ/mol):

CN(C)/C=C\C=N\c1ccc(N)cc1

{"conformer": "1", "shape": "C1-N2-C4-C5 156°; C4-C5-C6-N7 176°; C6-N7-C8-C9 142°; C10-C11-N12-H26 155°", "energy_above_the_lowest_kj_per_mol": 0.00}
{"conformer": "2", "shape": "C1-N2-C4-C5 2°; C4-C5-C6-N7 180°; C6-N7-C8-C9 -144°; C10-C11-N12-H26 -28°", "energy_above_the_lowest_kj_per_mol": 0.08}
{"conformer": "3", "shape": "C1-N2-C4-C5 155°; C4-C5-C6-N7 -179°; C6-N7-C8-C9 40°; C10-C11-N12-H26 27°", "energy_above_the_lowest_kj_per_mol": 0.09}
{"conformer": "4", "shape": "C1-N2-C4-C5 6°; C4-C5-C6-N7 178°; C6-N7-C8-C9 -36°; C10-C11-N12-H26 157°", "energy_above_the_lowest_kj_per_mol": 0.54}

CS[C@@H]1[C@@H](SC)C1(NO)OC(=O)[C@@H]1C[C@@](N)(CN(C)C)S[C@@H]1C

{"conformer": "1", "shape": "C1-S2-C3-C4 167°; C3-C4-S5-C6 156°; C4-C7-N8-O9 113°; C7-N8-O9-H33 74°; C4-C7-O10-C11 -153°; hydrogen bond O9-H···O12 2.04 Å", "energy_above_the_lowest_kj_per_mol": 0.00}
{"conformer": "2", "shape": "C1-S2-C3-C4 -68°; C3-C4-S5-C6 -2°; C4-C7-N8-O9 -84°; C7-N8-O9-H33 95°; C4-C7-O10-C11 -149°", "energy_above_the_lowest_kj_per_mol": 2.62}
{"conformer": "3", "shape": "C1-S2-C3-C4 170°; C3-C4-S5-C6 11°; C4-C7-N8-O9 134°; C7-N8-O9-H33 42°; C4-C7-O10-C11 -143°; hydrogen bond O9-H···O12 1.82 Å; hydrogen bond N16-H···N18 2.27 Å", "energy_above_the_lowest_kj_per_mol": 8.56}
{"conformer": "4", "shape": "C1-S2-C3-C4 -61°; C3-C4-S5-C6 142°; C4-C7-N8-O9 57°; C7-N8-O9-H33 122°; C4-C7-O10-C11 135°", "energy_above_the_lowest_kj_per_mol": 11.70}
{"conformer": "5", "shape": "C1-S2-C3-C4 160°; C3-C4-S5-C6 145°; C4-C7-N8-O9 -137°; C7-N8-O9-H33 -38°; C4-C7-O10-C11 149°; hydrogen bond O9-H···O12 1.80 Å; hydrogen bond N16-H···N18 2.18 Å", "energy_above_the_lowest_kj_per_mol": 12.12}

CS[C@@H]1[C@@H](SC)C1(NO)OC(=O)[C@@H]1C[C@@](N)(CN(C)C)S[C@H]1C

{"conformer": "1", "shape": "C1-S2-C3-C4 141°; C3-C4-S5-C6 155°; C4-C7-N8-O9 126°; C7-N8-O9-H33 120°; C4-C7-O10-C11 70°", "energy_above_the_lowest_kj_per_mol": 0.00}
{"conformer": "2", "shape": "C1-S2-C3-C4 165°; C3-C4-S5-C6 155°; C4-C7-N8-O9 113°; C7-N8-O9-H33 75°; C4-C7-O10-C11 -157°; hydrogen bond O9-H···O12 2.00 Å", "energy_above_the_lowest_kj_per_mol": 4.53}
{"conformer": "3", "shape": "C1-S2-C3-C4 144°; C3-C4-S5-C6 155°; C4-C7-N8-O9 155°; C7-N8-O9-H33 -124°; C4-C7-O10-C11 83°; hydrogen bond N8-H···O12 2.29 Å", "energy_above_the_lowest_kj_per_mol": 5.17}
{"conformer": "4", "shape": "C1-S2-C3-C4 -77°; C3-C4-S5-C6 151°; C4-C7-N8-O9 134°; C7-N8-O9-H33 103°; C4-C7-O10-C11 73°; hydrogen bond N16-H···N18 2.22 Å", "energy_above_the_lowest_kj_per_mol": 5.20}
{"conformer": "5", "shape": "C1-S2-C3-C4 168°; C3-C4-S5-C6 154°; C4-C7-N8-O9 115°; C7-N8-O9-H33 71°; C4-C7-O10-C11 -150°; hydrogen bond O9-H···O12 1.96 Å", "energy_above_the_lowest_kj_per_mol": 7.09}

CS[C@@H]1[C@@H](SC)C1(NO)OC(=O)[C@H]1C[C@](N)(CN(C)C)S[C@@H]1C

{"conformer": "1", "shape": "C1-S2-C3-C4 170°; C3-C4-S5-C6 167°; C4-C7-N8-O9 -81°; C7-N8-O9-H33 115°; C4-C7-O10-C11 -146°", "energy_above_the_lowest_kj_per_mol": 0.00}
{"conformer": "2", "shape": "C1-S2-C3-C4 -68°; C3-C4-S5-C6 -59°; C4-C7-N8-O9 111°; C7-N8-O9-H33 73°; C4-C7-O10-C11 -151°; hydrogen bond O9-H···O12 2.01 Å", "energy_above_the_lowest_kj_per_mol": 3.48}
{"conformer": "3", "shape": "C1-S2-C3-C4 154°; C3-C4-S5-C6 144°; C4-C7-N8-O9 -151°; C7-N8-O9-H33 -123°; C4-C7-O10-C11 120°", "energy_above_the_lowest_kj_per_mol": 4.51}
{"conformer": "4", "shape": "C1-S2-C3-C4 4°; C3-C4-S5-C6 -56°; C4-C7-N8-O9 112°; C7-N8-O9-H33 76°; C4-C7-O10-C11 -156°; hydrogen bond O9-H···O12 1.98 Å", "energy_above_the_lowest_kj_per_mol": 11.66}

CS[C@@H]1[C@H](SC)[C@@]1(NO)OC(=O)[C@@H]1C[C@@](N)(CN(C)C)S[C@@H]1C

{"conformer": "1", "shape": "C1-S2-C3-C4 157°; C3-C4-S5-C6 -161°; C4-C7-N8-O9 67°; C7-N8-O9-H33 119°; C4-C7-O10-C11 134°", "energy_above_the_lowest_kj_per_mol": 0.00}
{"conformer": "2", "shape": "C1-S2-C3-C4 -79°; C3-C4-S5-C6 -162°; C4-C7-N8-O9 -153°; C7-N8-O9-H33 117°; C4-C7-O10-C11 -84°; hydrogen bond N8-H···O12 2.30 Å", "energy_above_the_lowest_kj_per_mol": 0.85}
{"conformer": "3", "shape": "C1-S2-C3-C4 -78°; C3-C4-S5-C6 -161°; C4-C7-N8-O9 -153°; C7-N8-O9-H33 116°; C4-C7-O10-C11 -84°; hydrogen bond N8-H···O12 2.29 Å", "energy_above_the_lowest_kj_per_mol": 4.56}
{"conformer": "4", "shape": "C1-S2-C3-C4 160°; C3-C4-S5-C6 -155°; C4-C7-N8-O9 -141°; C7-N8-O9-H33 -119°; C4-C7-O10-C11 -70°", "energy_above_the_lowest_kj_per_mol": 14.95}
{"conformer": "5", "shape": "C1-S2-C3-C4 155°; C3-C4-S5-C6 -160°; C4-C7-N8-O9 69°; C7-N8-O9-H33 120°; C4-C7-O10-C11 130°", "energy_above_the_lowest_kj_per_mol": 15.40}

CSc1ccc(C(N)=O)c([P@@](C)C[N+](=O)[O-])c1

{"conformer": "1", "shape": "C1-S2-C3-C4 171°; C5-C6-C7-N8 33°; C6-C7-N8-H23 20°; C6-C10-P11-C12 168°; C10-P11-C13-N14 -43°", "energy_above_the_lowest_kj_per_mol": 0.00}
{"conformer": "2", "shape": "C1-S2-C3-C4 2°; C5-C6-C7-N8 35°; C6-C7-N8-H23 173°; C6-C10-P11-C12 172°; C10-P11-C13-N14 -151°", "energy_above_the_lowest_kj_per_mol": 14.76}
{"conformer": "3", "shape": "C1-S2-C3-C4 -1°; C5-C6-C7-N8 -112°; C6-C7-N8-H23 8°; C6-C10-P11-C12 147°; C10-P11-C13-N14 82°; hydrogen bond N8-H···O16 2.12 Å", "energy_above_the_lowest_kj_per_mol": 21.95}